# Conformers, calculated (gas phase, atoms numbered as in the SMILES, hydrogens last, ±0.1 kcal/mol)

## C=C[C@H](C)OC[C@H]1C[C@]1(CO[C@H](CCO)c1ccncn1)OC

conformer	shape	energy above the lowest (kcal/mol)
1	C1-C2-C3-C4 -113°; C2-C3-O5-C6 -158°; C3-O5-C6-C7 -180°; O5-C6-C7-C8 -136°; C8-C9-C10-O11 -69°; hydrogen bond O15-H···O11 1.98 Å	0.00
2	C1-C2-C3-C4 108°; C2-C3-O5-C6 -81°; C3-O5-C6-C7 -77°; O5-C6-C7-C8 -124°; C8-C9-C10-O11 26°; hydrogen bond O15-H···N21 2.11 Å	0.29
3	C1-C2-C3-C4 124°; C2-C3-O5-C6 -159°; C3-O5-C6-C7 72°; O5-C6-C7-C8 69°; C8-C9-C10-O11 -69°; hydrogen bond O15-H···O11 1.99 Å	2.86
4	C1-C2-C3-C4 4°; C2-C3-O5-C6 72°; C3-O5-C6-C7 -157°; O5-C6-C7-C8 86°; C8-C9-C10-O11 153°; hydrogen bond O15-H···O11 2.07 Å	3.21
5	C1-C2-C3-C4 -7°; C2-C3-O5-C6 -133°; C3-O5-C6-C7 -72°; O5-C6-C7-C8 95°; C8-C9-C10-O11 150°; hydrogen bond O15-H···N21 2.14 Å	4.48

## CN(C)c1cccc(-c2ccco2)c1

conformer	shape	energy above the lowest (kcal/mol)
1	C1-N2-C4-C5 -18°; C7-C8-C9-C10 -4°	0.00
2	C1-N2-C4-C5 164°; C7-C8-C9-C10 174°	0.27
3	C1-N2-C4-C5 -46°; C7-C8-C9-C10 0°	0.43